## Bond strengths (calculated, gas phase, 298.15 K, some bonds left out, machine-learned potential, ±2 kJ/mol)

### CC(C)CCCCC(F)(F)F

bond,radicals formed,bond dissociation enthalpy (kJ/mol)
C-C,C[CH]C + [CH2]CCCC(F)(F)F,365
C-C,[CH3] + C[CH]CCCCC(F)(F)F,368
C-C,[CH2]C(C)C + [CH2]CCC(F)(F)F,373
C-C,[CH2]CC(C)C + [CH2]CC(F)(F)F,376
C-C,[CH2]CCC(C)C + [CH2]C(F)(F)F,390
C-H,C[C](C)CCCCC(F)(F)F + [H],405
C-H,CC(C)C[CH]CCC(F)(F)F + [H],413
C-H,CC(C)[CH]CCCC(F)(F)F + [H],415
C-H,CC(C)CC[CH]CC(F)(F)F + [H],417
C-H,[CH2]C(C)CCCCC(F)(F)F + [H],426
C-C,[CH2]CCCC(C)C + F[C](F)F,426
C-H,CC(C)CCC[CH]C(F)(F)F + [H],427
C-F,CC(C)CCCC[C](F)F + [F],535

### CC(C)CCCCC1CC1

bond,radicals formed,bond dissociation enthalpy (kJ/mol)
C-C,[CH2]CCC(C)C + [CH2]C1CC1,361
C-C,C[CH]C + [CH2]CCCC1CC1,364
C-C,[CH3] + C[CH]CCCCC1CC1,370
C-C,[CH2]C(C)C + [CH2]CCC1CC1,371
C-C,[CH2]CC(C)C + [CH2]CC1CC1,371
C-H,C[C](C)CCCCC1CC1 + [H],405
C-H,CC(C)CCC[CH]C1CC1 + [H],406
C-C,[CH2]CCCC(C)C + [CH]1CC1,411
C-H,CC(C)C[CH]CCC1CC1 + [H],412
C-H,CC(C)[CH]CCCC1CC1 + [H],415
C-H,CC(C)CC[CH]CC1CC1 + [H],416
C-H,[CH2]C(C)CCCCC1CC1 + [H],426
C-H,CC(C)CCCC[C]1CC1 + [H],444
C-H,CC(C)CCCCC1[CH]C1 + [H],455

### CC(C)CCCCC=O

bond,radicals formed,bond dissociation enthalpy (kJ/mol)
C-C,[CH2]CCC(C)C + [CH2]C=O,346
C-C,[CH2]CCCC(C)C + [CH]=O,350
C-C,C[CH]C + [CH2]CCCC=O,365
C-C,[CH3] + C[CH]CCCCC=O,367
C-C,[CH2]CC(C)C + [CH2]CC=O,371
C-C,[CH2]C(C)C + [CH2]CCC=O,371
C-H,CC(C)CCCC[C]=O + [H],373
C-H,CC(C)CCC[CH]C=O + [H],378
C-H,C[C](C)CCCCC=O + [H],407
C-H,CC(C)C[CH]CCC=O + [H],413
C-H,CC(C)CC[CH]CC=O + [H],415
C-H,CC(C)[CH]CCCC=O + [H],415
C-H,[CH2]C(C)CCCCC=O + [H],425

### CC(C)CCCCCO

bond,radicals formed,bond dissociation enthalpy (kJ/mol)
C-C,[CH2]CCCC(C)C + [CH2]O,360
C-C,C[CH]C + [CH2]CCCCO,364
C-C,[CH3] + C[CH]CCCCCO,367
C-C,[CH2]CC(C)C + [CH2]CCO,371
C-C,[CH2]C(C)C + [CH2]CCCO,371
C-C,[CH2]CCC(C)C + [CH2]CO,372
C-O,[CH2]CCCCC(C)C + [OH],393
C-H,CC(C)CCCC[CH]O + [H],398
C-H,C[C](C)CCCCCO + [H],404
C-H,CC(C)C[CH]CCCO + [H],412
C-H,CC(C)[CH]CCCCO + [H],414
C-H,CC(C)CC[CH]CCO + [H],414
C-H,CC(C)CCC[CH]CO + [H],416
C-H,[CH2]C(C)CCCCCO + [H],426
O-H,CC(C)CCCCC[O] + [H],437

### CC(C)CCCCS

bond,radicals formed,bond dissociation enthalpy (kJ/mol)
C-S,[CH2]CCCC(C)C + [SH],313
C-C,[CH2]CCC(C)C + [CH2]S,348
S-H,CC(C)CCCC[S] + [H],363
C-C,C[CH]C + [CH2]CCCS,364
C-C,[CH3] + C[CH]CCCCS,368
C-C,[CH2]CC(C)C + [CH2]CS,368
C-C,[CH2]C(C)C + [CH2]CCS,371
C-H,CC(C)CCC[CH]S + [H],393
C-H,C[C](C)CCCCS + [H],405
C-H,CC(C)CC[CH]CS + [H],409
C-H,CC(C)C[CH]CCS + [H],413
C-H,CC(C)[CH]CCCS + [H],415
C-H,[CH2]C(C)CCCCS + [H],425

### CC(C)CCCC[N+](=O)[O-]

bond,radicals formed,bond dissociation enthalpy (kJ/mol)
C-N,[CH2]CCCC(C)C + O=[N+][O-],262
C-C,C[CH]C + [CH2]CCC[N+](=O)[O-],366
C-C,[CH3] + C[CH]CCCC[N+](=O)[O-],369
C-C,[CH2]C(C)C + [CH2]CC[N+](=O)[O-],375
C-C,[CH2]CC(C)C + [CH2]C[N+](=O)[O-],380
C-C,[CH2]CCC(C)C + [CH2][N+](=O)[O-],381
C-H,C[C](C)CCCC[N+](=O)[O-] + [H],405
C-H,CC(C)CCC[CH][N+](=O)[O-] + [H],406
C-H,CC(C)C[CH]CC[N+](=O)[O-] + [H],414
C-H,CC(C)[CH]CCC[N+](=O)[O-] + [H],415
C-H,CC(C)CC[CH]C[N+](=O)[O-] + [H],416
C-H,[CH2]C(C)CCCC[N+](=O)[O-] + [H],426

### CCCCC(=O)N=[N+]=[N-]

bond,radicals formed,bond dissociation enthalpy (kJ/mol)
C-N,CCCC[C]=O + [N]=[N+]=[N-],329
C-C,[CH2]CC + [CH2]C(=O)N=[N+]=[N-],357
C-C,[CH2]C + [CH2]CC(=O)N=[N+]=[N-],372
C-C,[CH3] + [CH2]CCC(=O)N=[N+]=[N-],376
C-C,[CH2]CCC + [N-]=[N+]=N[C]=O,379
C-H,CCC[CH]C(=O)N=[N+]=[N-] + [H],387
C-H,C[CH]CCC(=O)N=[N+]=[N-] + [H],414
C-H,CC[CH]CC(=O)N=[N+]=[N-] + [H],417
C-H,[CH2]CCCC(=O)N=[N+]=[N-] + [H],425

### CCCCC(=O)OO

bond,radicals formed,bond dissociation enthalpy (kJ/mol)
O-O,CCCCC([O])=O + [OH],193
C-O,CCCC[C]=O + [O]O,347
C-C,[CH2]CC + [CH2]C(=O)OO,362
C-C,[CH2]C + [CH2]CC(=O)OO,375
C-C,[CH3] + [CH2]CCC(=O)OO,378
C-H,CCC[CH]C(=O)OO + [H],396
O-H,CCCCC(=O)O[O] + [H],405
C-H,C[CH]CCC(=O)OO + [H],415
C-H,CC[CH]CC(=O)OO + [H],419
C-H,[CH2]CCCC(=O)OO + [H],425